Heats of reaction (computed, isolated molecules, 298.15 K, ±2 to 6 kJ/mol)

| reaction | reaction enthalpy (kJ/mol) | Gibbs energy of reaction (kJ/mol) | log10 K |
| --- | --- | --- | --- |
| COCCC(=N)OC + chlorine, ClCl = COC(=N)CCOCCl + hydrogen chloride, Cl | -132 | -131 | 22.9 |
| COCCC(=N)OC + chlorine, ClCl = COCC(Cl)C(=N)OC + hydrogen chloride, Cl | -114 | -112 | 19.6 |
| COCCC(=N)OC + hydrogen, [H][H] = COCCC(N)OC | -56 | -21 | 3.7 |
| COCCC(=N)OC + methane, C = CCCOC + COC=N | 34 | 25 | -4.3 |
| COC1CC(=O)N(Br)C1 + chlorine, ClCl = COC1CC(=O)N(Br)C1Cl + hydrogen chloride, Cl | -133 | -130 | 22.8 |
| COC1CC(=O)N(Br)C1 + chlorine, ClCl = COC1CN(Br)C(=O)C1Cl + hydrogen chloride, Cl | -108 | -106 | 18.6 |
| CC(C)C12CCNC1CNC2F + chlorine, ClCl = CC(C)C12CCNC1(Cl)CNC2F + hydrogen chloride, Cl | -126 | -122 | 21.4 |
| CC(C)C12CCNC1CNC2F + chlorine, ClCl = CC(CCl)C12CCNC1CNC2F + hydrogen chloride, Cl | -117 | -115 | 20.2 |
| CC(C)C12CCNC1CNC2F + methane, C = ethane, CC + CCC12CCNC1CNC2F | 14 | 8 | -1.4 |
| c1nsc2c1CCCC2 + nitric acid, O[N+](=O)[O-] = O=[N+]([O-])c1nsc2c1CCCC2 + water, O | -113 | -107 | 18.8 |
| c1nsc2c1CCCC2 + chlorine, ClCl = ClC1CCCc2cnsc21 + hydrogen chloride, Cl | -123 | -121 | 21.2 |
| c1nsc2c1CCCC2 + chlorine, ClCl = ClC1CCc2cnsc2C1 + hydrogen chloride, Cl | -129 | -127 | 22.3 |
| c1nsc2c1CCCC2 + chlorine, ClCl = Clc1nsc2c1CCCC2 + hydrogen chloride, Cl | -128 | -126 | 22.0 |
| C#CCC1CC1CN + hydrogen, [H][H] = C=CCC1CC1CN | -168 | -131 | 22.9 |
| C#CCC1CC1CN + hydrogen, [H][H] = C#CCCCCCN | -141 | -109 | 19.2 |
| C#CCC1CC1CN + chlorine, ClCl = C#CCC1C(Cl)C1CN + hydrogen chloride, Cl | -116 | -113 | 19.9 |
| C#CCC1CC1CN + methane, C = C#CCC1CC1C + methylamine, CN | 22 | 15 | -2.7 |
| COc1cc(C(F)(F)F)c(C(C)(C)F)cc1CCc1ccccc1 + nitric acid, O[N+](=O)[O-] = COc1cc(C(F)(F)F)c(C(C)(C)F)cc1CCc1ccccc1[N+](=O)[O-] + water, O | -121 | -112 | 19.5 |
| COc1cc(C(F)(F)F)c(C(C)(C)F)cc1CCc1ccccc1 + chlorine, ClCl = COc1c(CCc2ccccc2)cc(C(C)(C)F)c(C(F)(F)F)c1Cl + hydrogen chloride, Cl | -70 | -67 | 11.7 |
| COc1cc(C(F)(F)F)c(C(C)(C)F)cc1CCc1ccccc1 + methane, C = ethylbenzene, CCc1ccccc1 + COc1cc(C(F)(F)F)c(C(C)(C)F)cc1C | 21 | 4 | -0.7 |
| COc1cc(C(F)(F)F)c(C(C)(C)F)cc1CCc1ccccc1 + chlorine, ClCl = COc1cc(C(F)(F)F)c(C(C)(C)F)cc1C(Cl)Cc1ccccc1 + hydrogen chloride, Cl | -115 | -111 | 19.5 |
| N#CCC(=O)OCc1ccccc1 + methane, C = CCC#N + O=COCc1ccccc1 | 21 | 12 | -2.1 |
| N#CCC(=O)OCc1ccccc1 + water, O = NC(=O)CC(=O)OCc1ccccc1 | -91 | -42 | 7.3 |
| N#CCC(=O)OCc1ccccc1 + nitric acid, O[N+](=O)[O-] = N#CCC(=O)OCc1ccccc1[N+](=O)[O-] + water, O | -117 | -110 | 19.3 |
| N#CCC(=O)OCc1ccccc1 + nitric acid, O[N+](=O)[O-] = N#CCC(=O)OCc1cccc([N+](=O)[O-])c1 + water, O | -124 | -117 | 20.6 |
| CC(=O)CCC(=NO)[Si](C)(C)C + chlorine, ClCl = CC(=O)CC(Cl)C(=NO)[Si](C)(C)C + hydrogen chloride, Cl | -116 | -114 | 19.9 |
| CC(=O)CCC(=NO)[Si](C)(C)C + methane, C = CC(=NO)[Si](C)(C)C + 2-butanone, CCC(C)=O | 15 | -1 | 0.2 |
| CC(=O)CCC(=NO)[Si](C)(C)C + hydroxylamine, NO = CC(CCC(=NO)[Si](C)(C)C)=NO + water, O | -38 | -30 | 5.3 |
| CC(=O)CCC(=NO)[Si](C)(C)C + chlorine, ClCl = CC(=O)C(Cl)CC(=NO)[Si](C)(C)C + hydrogen chloride, Cl | -117 | -114 | 20.0 |
| C=COCC=COc1ccccc1 + chlorine, ClCl = C=COC(Cl)C=COc1ccccc1 + hydrogen chloride, Cl | -128 | -126 | 22.2 |
| C=COCC=COc1ccccc1 + bromine, BrBr = C=COCC(Br)C(Br)Oc1ccccc1 | -117 | -68 | 12.0 |
| C=COCC=COc1ccccc1 + nitric acid, O[N+](=O)[O-] = C=COCC=COc1ccc([N+](=O)[O-])cc1 + water, O | -127 | -122 | 21.4 |
| C=COCC=COc1ccccc1 + hydrogen chloride, Cl = C=COCC(Cl)COc1ccccc1 | -56 | -12 | 2.0 |
| CCCSCBr + ammonia, N = CCCSCN + hydrogen bromide, Br | 15 | 16 | -2.8 |
| CCCSCBr + methane, C = propane, CCC + CSCBr | 15 | 8 | -1.4 |
| CCCSCBr + chlorine, ClCl = CC(Cl)CSCBr + hydrogen chloride, Cl | -129 | -125 | 21.9 |
| CCCSCBr + hydrogen peroxide, OO = CCCS(=O)CBr + water, O | -210 | -205 | 35.9 |
| COC(=O)C1CCCC(C(F)(F)F)N1 + chlorine, ClCl = COC(=O)C1(Cl)CCCC(C(F)(F)F)N1 + hydrogen chloride, Cl | -141 | -139 | 24.3 |
| COC(=O)C1CCCC(C(F)(F)F)N1 + chlorine, ClCl = COC(=O)C1NC(C(F)(F)F)CCC1Cl + hydrogen chloride, Cl | -122 | -121 | 21.1 |
| COC(=O)C1CCCC(C(F)(F)F)N1 + methane, C = CC1CCCC(C(F)(F)F)N1 + methyl formate, COC=O | 30 | 20 | -3.6 |
| COC(=O)C1CCCC(C(F)(F)F)N1 + methane, C = COC(=O)C1CCCC(C)N1 + fluoroform, FC(F)F | 31 | 23 | -4.0 |
| C#Cc1ccnc(C(C)C)n1 + chlorine, ClCl = C#Cc1nc(C(C)C)ncc1Cl + hydrogen chloride, Cl | -113 | -110 | 19.3 |
| C#Cc1ccnc(C(C)C)n1 + nitric acid, O[N+](=O)[O-] = C#Cc1nc(C(C)C)ncc1[N+](=O)[O-] + water, O | -95 | -89 | 15.6 |
| C#Cc1ccnc(C(C)C)n1 + chlorine, ClCl = C#Cc1ccnc(C(C)CCl)n1 + hydrogen chloride, Cl | -121 | -118 | 20.7 |
| C#Cc1ccnc(C(C)C)n1 + nitric acid, O[N+](=O)[O-] = C#Cc1cc([N+](=O)[O-])nc(C(C)C)n1 + water, O | -112 | -107 | 18.7 |